# Isomers of C8H7NO2, computed (gas phase, 298.15 K, from a machine-learned potential, ±2 kJ/mol)

isomer,relative enthalpy (kJ/mol)
CC#Cc1ccc(C(N)=O)o1,112
O=CCC(=O)c1ccncc1,33
CC(=O)c1cc(C=O)ccn1,0
C#C/C=C/C=C/C=C/[N+](=O)[O-],520